**Conformers, computed (isolated molecules, atoms numbered as in the SMILES, hydrogens last, machine-learned potential, ±0.4 kJ/mol)**

**CC(C)n1cnc(C(=O)Nc2cncnc2)c1**

conformer: shape, energy above the lowest (kJ/mol)
1: C1-C2-N4-C5 118°; N6-C7-C8-O9 180°; C7-C8-N10-C11 180°; C8-N10-C11-C12 -179°; hydrogen bond N10-H···N6 2.20 Å, 0.0
2: C1-C2-N4-C5 -62°; N6-C7-C8-O9 -180°; C7-C8-N10-C11 180°; C8-N10-C11-C12 180°; hydrogen bond N10-H···N6 2.20 Å, 2.6

**CC(C)n1cnc(C(=O)O)c1**

1: C1-C2-N4-C5 117°; N6-C7-C8-O9 -180°; C7-C8-O10-H20 0°; hydrogen bond O10-H···N6 2.09 Å, 0.0
2: C1-C2-N4-C5 -62°; N6-C7-C8-O9 -180°; C7-C8-O10-H20 0°; hydrogen bond O10-H···N6 2.09 Å, 2.5
3: C1-C2-N4-C5 117°; N6-C7-C8-O9 180°; C7-C8-O10-H20 -180°, 10.1
4: C1-C2-N4-C5 62°; N6-C7-C8-O9 -180°; C7-C8-O10-H20 -180°, 12.5
5: C1-C2-N4-C5 118°; N6-C7-C8-O9 0°; C7-C8-O10-H20 -180°, 13.2

**CC(C)n1cnc(CN)n1**

1: C1-C2-N4-C5 116°; N6-C7-C8-N9 58°; C7-C8-N9-H21 -55°, 0.0
2: C1-C2-N4-C5 114°; N6-C7-C8-N9 179°; C7-C8-N9-H21 -58°, 2.0
3: C1-C2-N4-C5 112°; N6-C7-C8-N9 -61°; C7-C8-N9-H21 -60°, 2.5
4: C1-C2-N4-C5 119°; N6-C7-C8-N9 52°; C7-C8-N9-H21 -169°, 3.7
5: C1-C2-N4-C5 -111°; N6-C7-C8-N9 175°; C7-C8-N9-H21 -59°, 4.4

**CC(C)n1cnc(O)c1OCCF**

1: C1-C2-N4-C5 95°; N6-C7-O8-H22 -2°; C7-C9-O10-C11 61°; C9-O10-C11-C12 63°; O10-C11-C12-F13 63°, 0.0
2: C1-C2-N4-C5 -116°; N6-C7-O8-H22 0°; C7-C9-O10-C11 35°; C9-O10-C11-C12 65°; O10-C11-C12-F13 65°, 1.2
3: C1-C2-N4-C5 -116°; N6-C7-O8-H22 0°; C7-C9-O10-C11 -3°; C9-O10-C11-C12 82°; O10-C11-C12-F13 173°, 11.1
4: C1-C2-N4-C5 -117°; N6-C7-O8-H22 1°; C7-C9-O10-C11 12°; C9-O10-C11-C12 -87°; O10-C11-C12-F13 -174°, 11.1
5: C1-C2-N4-C5 62°; N6-C7-O8-H22 0°; C7-C9-O10-C11 -5°; C9-O10-C11-C12 82°; O10-C11-C12-F13 173°, 13.5

**CC(C)n1cnc(OC(=O)c2ccc(C(N)=O)c(Cl)c2)n1**

1: C1-C2-N4-C5 -118°; N6-C7-O8-C9 88°; C7-O8-C9-O10 2°; O8-C9-C11-C12 -1°; C13-C14-C15-N16 -147°, 0.0
2: C1-C2-N4-C5 118°; N6-C7-O8-C9 88°; C7-O8-C9-O10 3°; O8-C9-C11-C12 -178°; C13-C14-C15-N16 -145°, 0.0
3: C1-C2-N4-C5 118°; N6-C7-O8-C9 88°; C7-O8-C9-O10 2°; O8-C9-C11-C12 179°; C13-C14-C15-N16 147°, 0.1
4: C1-C2-N4-C5 62°; N6-C7-O8-C9 89°; C7-O8-C9-O10 1°; O8-C9-C11-C12 180°; C13-C14-C15-N16 146°, 6.1

**CC(C)n1cnc([N+](=O)[O-])c1**

1: C1-C2-N4-C5 117°; N6-C7-N8-O9 1°, 0.0
2: C1-C2-N4-C5 62°; N6-C7-N8-O9 -180°, 2.5